## Conformers, calculated (gas phase, atoms numbered as in the SMILES, hydrogens last, ±0.4 kJ/mol)

### CO[C@@H]1Nc2ccccc2[C@@H]1CCO

conformer	shape	relative energy (kJ/mol)
1	C1-O2-C3-N4 -68°; C10-C11-C12-C13 175°; C11-C12-C13-O14 61°; C12-C13-O14-H29 25°; hydrogen bond O14-H···O2 2.04 Å	0.00
2	C1-O2-C3-N4 48°; C10-C11-C12-C13 172°; C11-C12-C13-O14 57°; C12-C13-O14-H29 31°; hydrogen bond O14-H···O2 2.08 Å	1.86
3	C1-O2-C3-N4 -73°; C10-C11-C12-C13 -180°; C11-C12-C13-O14 -56°; C12-C13-O14-H29 -65°	5.49
4	C1-O2-C3-N4 -67°; C10-C11-C12-C13 -42°; C11-C12-C13-O14 -71°; C12-C13-O14-H29 58°	7.64
5	C1-O2-C3-N4 -167°; C10-C11-C12-C13 -57°; C11-C12-C13-O14 -89°; C12-C13-O14-H29 50°; hydrogen bond O14-H···O2 1.95 Å	9.60

### CO[C@@H]1Nc2ccccc2[C@H]1CCO

conformer	shape	relative energy (kJ/mol)
1	C1-O2-C3-N4 -73°; C10-C11-C12-C13 51°; C11-C12-C13-O14 67°; C12-C13-O14-H29 -73°	0.00
2	C1-O2-C3-N4 57°; C10-C11-C12-C13 -174°; C11-C12-C13-O14 -70°; C12-C13-O14-H29 68°; hydrogen bond O14-H···O2 1.93 Å	4.38
3	C1-O2-C3-N4 -166°; C10-C11-C12-C13 -64°; C11-C12-C13-O14 -58°; C12-C13-O14-H29 -178°	7.22
4	C1-O2-C3-N4 62°; C10-C11-C12-C13 -62°; C11-C12-C13-O14 -56°; C12-C13-O14-H29 -175°	7.31
5	C1-O2-C3-N4 -165°; C10-C11-C12-C13 52°; C11-C12-C13-O14 -79°; C12-C13-O14-H29 63°	10.19

### CO[C@@H]1O[C@@H](CCC[C@H](C)OCc2cncc(B(O)O)n2)[C@H]1F

conformer	shape	relative energy (kJ/mol)
1	C1-O2-C3-O4 -70°; O4-C5-C6-C7 -178°; C5-C6-C7-C8 -177°; C6-C7-C8-C9 -176°; C7-C8-C9-C10 -173°; hydrogen bond O20-H···N21 2.27 Å	0.00
2	C1-O2-C3-O4 -76°; O4-C5-C6-C7 43°; C5-C6-C7-C8 -176°; C6-C7-C8-C9 168°; C7-C8-C9-C10 70°; hydrogen bond O20-H···O4 2.09 Å	11.14
3	C1-O2-C3-O4 -170°; O4-C5-C6-C7 -65°; C5-C6-C7-C8 178°; C6-C7-C8-C9 -177°; C7-C8-C9-C10 -175°; hydrogen bond O20-H···N21 2.27 Å	20.38
4	C1-O2-C3-O4 -70°; O4-C5-C6-C7 -179°; C5-C6-C7-C8 67°; C6-C7-C8-C9 164°; C7-C8-C9-C10 63°; hydrogen bond O20-H···N21 2.21 Å	24.94
5	C1-O2-C3-O4 -172°; O4-C5-C6-C7 -177°; C5-C6-C7-C8 -179°; C6-C7-C8-C9 97°; C7-C8-C9-C10 -60°	52.25